Computed bond strengths (gas phase, 298.15 K, from a machine-learned potential, ±0.02 eV):

COC(=O)c1cocn1

bond	radicals formed	bond dissociation enthalpy (eV)
C-O	methyl radical ([CH3]) + [O]C(=O)c1cocn1	3.854
C-O	methoxy radical (C[O]) + O=[C]c1cocn1	4.364
C-C	CO[C]=O + [c]1cocn1	4.855
C-H	[CH2]OC(=O)c1cocn1 + hydrogen atom ([H])	4.307
C-H	COC(=O)c1[c]ocn1 + hydrogen atom ([H])	5.317
C-H	COC(=O)c1co[c]n1 + hydrogen atom ([H])	5.180

C=C(O)CNC(C)=O

bond	radicals formed	bond dissociation enthalpy (eV)
C-O	C=[C]CNC(C)=O + hydroxyl radical ([OH])	4.946
C-C	C=[C]O + [CH2]NC(C)=O	4.260
C-N	[CH2]C(=C)O + CC([NH])=O	3.740
C-N	C=C(O)C[NH] + acetyl radical (C[C]=O)	4.265
C-C	C=C(O)CN[C]=O + methyl radical ([CH3])	3.958
C-H	[CH]=C(O)CNC(C)=O + hydrogen atom ([H])	4.987
O-H	C=C([O])CNC(C)=O + hydrogen atom ([H])	3.725
C-H	C=C(O)[CH]NC(C)=O + hydrogen atom ([H])	3.632
N-H	C=C(O)C[N]C(C)=O + hydrogen atom ([H])	4.726
C-H	[CH2]C(=O)NCC(=C)O + hydrogen atom ([H])	4.276